**Tautomers (computed, gas phase, 298.15 K, ±1 to 2 kJ/mol)**

| tautomer A | tautomer B | ΔH (A to B) (kJ/mol) | ΔG (A to B) (kJ/mol) |
| --- | --- | --- | --- |
| CC(=O)Nc1cnccc1C(C)C | CC(O)=Nc1cnccc1C(C)C | 35.7 | 37.7 |
| CC(=O)Nc1cnccc1C(C)C | C=C(O)Nc1cnccc1C(C)C | 99.8 | 102.0 |
| CC(O)=NO | C=C(O)NO | 94.6 | 95.3 |
| CC(O)=NO | CC(O)N=O | 98.7 | 98.7 |
| CC(O)=NO | CC(=O)NO | -4.9 | -5.7 |